**Computed tautomers (gas phase, 298.15 K, ±2 kJ/mol)**

tautomer A	tautomer B	ΔH (A to B) (kJ/mol)	ΔG (A to B) (kJ/mol)
C=C(O)OC1CCC(OC)C1	COC1CCC(OC(C)=O)C1	-106	-112
COC1CCC(=[N+]([O-])O)C1	COC1CCC([N+](=O)[O-])C1	-43	-43